# Heats of reaction, calculated (isolated molecules, 298.15 K, from a machine-learned potential, ±4 kJ/mol)

reaction	type	reaction enthalpy (kJ/mol)	ΔG (kJ/mol)	log10 K
ONc1ccc2c(c1)C1CCCCCC1C2 + nitric acid, O[N+](=O)[O-] ⇌ O=[N+]([O-])c1c(NO)ccc2c1C1CCCCCC1C2 + water, O	nitration of the aromatic ring with nitric acid	-120.7	-111.2	19.5
ONc1ccc2c(c1)C1CCCCCC1C2 + chlorine, ClCl ⇌ ONc1ccc2c(c1)C1CCCC(Cl)CC1C2 + hydrogen chloride, Cl	chlorination of a saturated carbon	-133.1	-129.9	22.8
ONc1ccc2c(c1)C1CCCCCC1C2 + chlorine, ClCl ⇌ ONc1cc2c(cc1Cl)CC1CCCCCC21 + hydrogen chloride, Cl	chlorination of the aromatic ring	-125.8	-122.4	21.4
ONc1ccc2c(c1)C1CCCCCC1C2 + chlorine, ClCl ⇌ ONc1ccc2c(c1)C1CCCCCC1C2Cl + hydrogen chloride, Cl	chlorination of a saturated carbon	-132.7	-130.4	22.8
ONc1ccc2c(c1)C1CCCCCC1C2 + nitric acid, O[N+](=O)[O-] ⇌ O=[N+]([O-])c1cc(NO)cc2c1CC1CCCCCC21 + water, O	nitration of the aromatic ring with nitric acid	-130.5	-123.9	21.7
ONc1ccc2c(c1)C1CCCCCC1C2 + chlorine, ClCl ⇌ ONc1ccc2c(c1Cl)C1CCCCCC1C2 + hydrogen chloride, Cl	chlorination of the aromatic ring	-130.7	-126.2	22.1
ONc1cccc(Cl)n1 + chlorine, ClCl ⇌ ONc1nc(Cl)ccc1Cl + hydrogen chloride, Cl	chlorination of the aromatic ring	-112.0	-109.2	19.1
ONc1cccc(Cl)n1 + nitric acid, O[N+](=O)[O-] ⇌ O=[N+]([O-])c1ccc(NO)nc1Cl + water, O	nitration of the aromatic ring with nitric acid	-94.3	-88.6	15.5
ONc1cccc(Cl)n1 + chlorine, ClCl ⇌ ONc1ccc(Cl)c(Cl)n1 + hydrogen chloride, Cl	chlorination of the aromatic ring	-109.3	-107.2	18.8
ONc1cccc(Cl)n1 + nitric acid, O[N+](=O)[O-] ⇌ O=[N+]([O-])c1cc(Cl)nc(NO)c1 + water, O	nitration of the aromatic ring with nitric acid	-112.9	-107.2	18.8
ONc1cccc(O)c1 + chlorine, ClCl ⇌ ONc1cc(O)ccc1Cl + hydrogen chloride, Cl	chlorination of the aromatic ring	-122.9	-120.1	21.0
ONc1cccc(O)c1 + chlorine, ClCl ⇌ ONc1cc(O)cc(Cl)c1 + hydrogen chloride, Cl	chlorination of the aromatic ring	-122.5	-120.5	21.1
ONc1cccc(O)c1 + nitric acid, O[N+](=O)[O-] ⇌ O=[N+]([O-])c1c(O)cccc1NO + water, O	nitration of the aromatic ring with nitric acid	-135.1	-125.1	21.9
ONc1cccc(O)c1 + nitric acid, O[N+](=O)[O-] ⇌ O=[N+]([O-])c1ccc(NO)cc1O + water, O	nitration of the aromatic ring with nitric acid	-148.9	-139.9	24.5
ONc1cccc(O)c1COc1cncnc1 + chlorine, ClCl ⇌ ONc1cc(Cl)cc(O)c1COc1cncnc1 + hydrogen chloride, Cl	chlorination of the aromatic ring	-121.8	-119.2	20.9
ONc1cccc(O)c1COc1cncnc1 + methane, C ⇌ COc1cncnc1 + Cc1c(O)cccc1NO	exchange of groups with methane	27.8	12.7	-2.2
ONc1cccc(O)c1COc1cncnc1 + nitric acid, O[N+](=O)[O-] ⇌ O=[N+]([O-])c1ccc(NO)c(COc2cncnc2)c1O + water, O	nitration of the aromatic ring with nitric acid	-141.1	-133.9	23.5
ONc1cccc(O)c1COc1cncnc1 + nitric acid, O[N+](=O)[O-] ⇌ O=[N+]([O-])c1cc(O)c(COc2cncnc2)c(NO)c1 + water, O	nitration of the aromatic ring with nitric acid	-124.0	-117.3	20.6
ONc1cccc(O)c1COc1cncnc1 + chlorine, ClCl ⇌ ONc1cccc(O)c1C(Cl)Oc1cncnc1 + hydrogen chloride, Cl	chlorination of a saturated carbon	-117.6	-117.3	20.6
ONc1cccc(O)c1COc1cncnc1 + chlorine, ClCl ⇌ ONc1cccc(O)c1COc1cncnc1Cl + hydrogen chloride, Cl	chlorination of the aromatic ring	-121.3	-120.1	21.0